# Reaction energies, calculated (isolated molecules, 298.15 K, ±0.8 kcal/mol)

| reaction | type | ΔH (kcal/mol) | ΔG (kcal/mol) | log10 K |
| --- | --- | --- | --- | --- |
| c1ccc2c(C3CO3)c[nH]c2c1 + ClCl → Clc1[nH]c2ccccc2c1C1CO1 + Cl | chlorination of the aromatic ring | -26.7 | -26.4 | 19.3 |
| c1ccc2c(C3CO3)c[nH]c2c1 + ClCl → ClC1(c2c[nH]c3ccccc23)CO1 + Cl | chlorination of a saturated carbon | -31.3 | -30.3 | 22.2 |
| c1ccc2c(C3CO3)c[nH]c2c1 + O[N+](=O)[O-] → O=[N+]([O-])c1ccc2c(C3CO3)c[nH]c2c1 + O | nitration of the aromatic ring with nitric acid | -31.9 | -30.4 | 22.3 |
| c1ccc2c(C3CO3)c[nH]c2c1 + ClCl → Clc1ccc2[nH]cc(C3CO3)c2c1 + Cl | chlorination of the aromatic ring | -29.3 | -28.9 | 21.1 |
| c1ccc2c(C3CO3)c[nH]c2c1 + ClCl → ClC1OC1c1c[nH]c2ccccc12 + Cl | chlorination of a saturated carbon | -31.4 | -30.8 | 22.6 |
| c1ccc2c(C3CO3)c[nH]c2c1 + O → OCC(O)c1c[nH]c2ccccc12 | opening of the epoxide with water | -22.7 | -12.0 | 8.8 |
| c1ccc2c(C3CO3)c[nH]c2c1 + O[N+](=O)[O-] → O=[N+]([O-])c1cccc2c(C3CO3)c[nH]c12 + O | nitration of the aromatic ring with nitric acid | -33.8 | -32.1 | 23.5 |
| c1csc(-c2c[nH]c3ccccc23)c1 + ClCl → Clc1ccsc1-c1c[nH]c2ccccc12 + Cl | chlorination of the aromatic ring | -28.6 | -28.0 | 20.5 |
| c1csc(-c2c[nH]c3ccccc23)c1 + ClCl → Clc1ccc2c(-c3cccs3)c[nH]c2c1 + Cl | chlorination of the aromatic ring | -29.3 | -28.8 | 21.1 |
| c1csc(-c2c[nH]c3ccccc23)c1 + O[N+](=O)[O-] → O=[N+]([O-])c1cccc2[nH]cc(-c3cccs3)c12 + O | nitration of the aromatic ring with nitric acid | -27.1 | -25.5 | 18.7 |
| c1csc(-c2c[nH]c3ccccc23)c1 + O[N+](=O)[O-] → O=[N+]([O-])c1ccsc1-c1c[nH]c2ccccc12 + O | nitration of the aromatic ring with nitric acid | -28.0 | -26.3 | 19.3 |
| C#Cc1cccc2ccccc12 + O[N+](=O)[O-] → C#Cc1cc([N+](=O)[O-])cc2ccccc12 + O | nitration of the aromatic ring with nitric acid | -30.0 | -28.6 | 21.0 |
| C#Cc1cccc2ccccc12 + C → C#C + Cc1cccc2ccccc12 | exchange of groups with methane | 8.5 | 8.5 | -6.2 |
| C#Cc1cccc2ccccc12 + ClCl → C#Cc1cccc2cccc(Cl)c12 + Cl | chlorination of the aromatic ring | -22.7 | -22.1 | 16.2 |
| C#Cc1cccc2ccccc12 + ClCl → C#Cc1cc(Cl)cc2ccccc12 + Cl | chlorination of the aromatic ring | -29.0 | -28.6 | 20.9 |
| C#Cc1cccc2ccccc12 + O[N+](=O)[O-] → C#Cc1cccc2cc([N+](=O)[O-])ccc12 + O | nitration of the aromatic ring with nitric acid | -30.4 | -29.1 | 21.3 |
| C#Cc1cccc2ccccc12 + [H][H] → C=Cc1cccc2ccccc12 | hydrogenation of the C#C bond to C=C | -38.9 | -30.0 | 22.0 |
| CC#Cc1cccc2ccccc12 + ClCl → CC#Cc1cc(Cl)cc2ccccc12 + Cl | chlorination of the aromatic ring | -29.3 | -28.9 | 21.1 |
| CC#Cc1cccc2ccccc12 + O[N+](=O)[O-] → CC#Cc1c([N+](=O)[O-])ccc2ccccc12 + O | nitration of the aromatic ring with nitric acid | -26.5 | -25.1 | 18.4 |
| CC#Cc1cccc2ccccc12 + ClCl → CC#Cc1c(Cl)ccc2ccccc12 + Cl | chlorination of the aromatic ring | -28.9 | -28.4 | 20.8 |
| CC#Cc1cccc2ccccc12 + C → C#Cc1cccc2ccccc12 + CC | exchange of groups with methane | 7.3 | 7.6 | -5.6 |
| CC#Cc1cccc2ccccc12 + [H][H] → CC=Cc1cccc2ccccc12 | hydrogenation of the C#C bond to C=C | -37.0 | -27.3 | 20.0 |
| CC#Cc1cccc2ccccc12 + O[N+](=O)[O-] → CC#Cc1cccc2ccc([N+](=O)[O-])cc12 + O | nitration of the aromatic ring with nitric acid | -31.0 | -29.6 | 21.7 |
| CC#Cc1cccc2ccccc12 + ClCl → ClCC#Cc1cccc2ccccc12 + Cl | chlorination of a saturated carbon | -24.2 | -23.0 | 16.9 |